**Isomers of C6H9FO3, calculated (isolated molecules, 298.15 K, ±0.8 kJ/mol)**

{"isomer": "O=C(O)CC[C@H](F)[C@H]1CO1", "enthalpy_above_the_lowest_of_these_kj_per_mol": 2}
{"isomer": "O=C(O)CC[C@H](F)[C@@H]1CO1", "enthalpy_above_the_lowest_of_these_kj_per_mol": 0}